Bond lengths and angles, computed (gas phase, atoms numbered as in the SMILES, hydrogens last):

FCC/C=C/c1cccs1:

| bond | length (Å) |
| --- | --- |
| F1-C2 | 1.388 |
| C2-C3 | 1.514 |
| C3-C4 | 1.495 |
| C4=C5 | 1.339 |
| C5-C6 | 1.452 |
| C6:C7 | 1.373 |
| C7:C8 | 1.420 |
| C8:C9 | 1.365 |
| C9:S10 | 1.713 |
| S10:C6 | 1.725 |

| angle | value (degrees) |
| --- | --- |
| F1-C2-C3 | 109.8 |
| C2-C3-C4 | 110.8 |
| C3-C4-C5 | 124.0 |
| C4-C5-C6 | 126.0 |
| C5-C6-C7 | 126.5 |
| C5-C6-S10 | 123.0 |
| C7-C6-S10 | 110.5 |
| C6-C7-C8 | 113.2 |
| C7-C8-C9 | 112.2 |
| C8-C9-S10 | 111.8 |
| C9-S10-C6 | 92.2 |

CNC1(P(C)C)CCCCCC1:

| bond | length (Å) |
| --- | --- |
| C1-N2 | 1.458 |
| N2-C3 | 1.471 |
| C3-P4 | 1.884 |
| P4-C5 | 1.840 |
| P4-C6 | 1.836 |
| C3-C7 | 1.540 |
| C7-C8 | 1.532 |
| C8-C9 | 1.526 |
| C9-C10 | 1.523 |
| C10-C11 | 1.527 |
| C11-C12 | 1.534 |
| C12-C3 | 1.542 |

| angle | value (degrees) |
| --- | --- |
| C1-N2-C3 | 116.9 |
| N2-C3-P4 | 109.3 |
| N2-C3-C7 | 111.2 |
| N2-C3-C12 | 109.7 |
| P4-C3-C7 | 107.5 |
| P4-C3-C12 | 105.3 |
| C7-C3-C12 | 113.5 |
| C3-P4-C5 | 102.0 |
| C3-P4-C6 | 100.5 |
| C5-P4-C6 | 98.0 |
| C3-C7-C8 | 116.9 |
| C7-C8-C9 | 113.7 |
| C8-C9-C10 | 115.1 |
| C9-C10-C11 | 114.9 |

CN(C)[C@@H](N)Cc1ccc(Cl)cc1:

| bond | length (Å) |
| --- | --- |
| C1-N2 | 1.453 |
| N2-C3 | 1.448 |
| N2-C4 | 1.454 |
| C4-N5 | 1.454 |
| C4-C6 | 1.538 |
| C6-C7 | 1.502 |
| C7:C8 | 1.396 |
| C8:C9 | 1.389 |
| C9:C10 | 1.389 |
| C10-Cl11 | 1.732 |
| C10:C12 | 1.387 |
| C12:C13 | 1.391 |
| C13:C7 | 1.395 |

| angle | value (degrees) |
| --- | --- |
| C1-N2-C3 | 111.1 |
| C1-N2-C4 | 114.1 |
| C3-N2-C4 | 112.7 |
| N2-C4-N5 | 107.8 |
| N2-C4-C6 | 115.2 |
| N5-C4-C6 | 108.6 |
| C4-C6-C7 | 111.6 |
| C6-C7-C8 | 120.4 |
| C6-C7-C13 | 121.3 |
| C8-C7-C13 | 118.3 |
| C7-C8-C9 | 121.3 |
| C8-C9-C10 | 119.1 |
| C9-C10-Cl11 | 119.5 |
| C9-C10-C12 | 121.0 |

C=C[C@@H](S/C=C/C(=O)OC)C(=C)C:

| bond | length (Å) |
| --- | --- |
| C1=C2 | 1.331 |
| C2-C3 | 1.499 |
| C3-S4 | 1.842 |
| S4-C5 | 1.730 |
| C5=C6 | 1.340 |
| C6-C7 | 1.470 |
| C7=O8 | 1.208 |
| C7-O9 | 1.347 |
| O9-C10 | 1.430 |
| C3-C11 | 1.506 |
| C11=C12 | 1.335 |
| C11-C13 | 1.499 |

| angle | value (degrees) |
| --- | --- |
| C1-C2-C3 | 123.1 |
| C2-C3-S4 | 105.4 |
| C2-C3-C11 | 113.4 |
| S4-C3-C11 | 111.7 |
| C3-S4-C5 | 101.2 |
| S4-C5-C6 | 123.9 |
| C5-C6-C7 | 118.9 |
| C6-C7-O8 | 126.0 |
| C6-C7-O9 | 110.8 |
| O8-C7-O9 | 123.2 |
| C7-O9-C10 | 114.2 |
| C3-C11-C12 | 119.5 |
| C3-C11-C13 | 118.1 |
| C12-C11-C13 | 122.4 |

O=C[C@@H](CO)c1cc(SCOC(F)(F)F)cnn1:

| bond | length (Å) |
| --- | --- |
| O1=C2 | 1.204 |
| C2-C3 | 1.523 |
| C3-C4 | 1.526 |
| C4-O5 | 1.409 |
| C3-C6 | 1.505 |
| C6:C7 | 1.395 |
| C7:C8 | 1.380 |
| C8-S9 | 1.754 |
| S9-C10 | 1.778 |
| C10-O11 | 1.436 |
| O11-C12 | 1.346 |
| C12-F13 | 1.338 |
| C12-F14 | 1.315 |
| C12-F15 | 1.336 |
| C8:C16 | 1.402 |
| C16:N17 | 1.326 |
| N17:N18 | 1.331 |
| N18:C6 | 1.333 |

| angle | value (degrees) |
| --- | --- |
| O1-C2-C3 | 124.4 |
| C2-C3-C4 | 109.3 |
| C2-C3-C6 | 111.2 |
| C4-C3-C6 | 113.9 |
| C3-C4-O5 | 111.6 |
| C3-C6-C7 | 121.0 |
| C3-C6-N18 | 116.4 |
| C7-C6-N18 | 122.6 |
| C6-C7-C8 | 117.7 |
| C7-C8-S9 | 118.4 |
| C7-C8-C16 | 116.6 |
| S9-C8-C16 | 125.0 |
| C8-S9-C10 | 102.4 |
| S9-C10-O11 | 110.0 |

N#CCC#CBr:

| bond | length (Å) |
| --- | --- |
| N1#C2 | 1.155 |
| C2-C3 | 1.467 |
| C3-C4 | 1.462 |
| C4#C5 | 1.204 |
| C5-Br6 | 1.789 |

| angle | value (degrees) |
| --- | --- |
| N1-C2-C3 | 179.0 |
| C2-C3-C4 | 112.4 |
| C3-C4-C5 | 179.4 |
| C4-C5-Br6 | 179.9 |